Isomers of C12H21FN2OS3, computed (isolated molecules, 298.15 K, ±0.3 kcal/mol)

| isomer | relative enthalpy (kcal/mol) |
| --- | --- |
| CC(=O)N[C@H]1C[C@H](F)SC[C@H]1CS[C@@H]1NCCCS1 | 0.0 |
| CC(=O)N[C@H]1C[C@H](F)SC[C@@H]1CS[C@H]1NCCCS1 | 2.4 |
| CC(=O)N[C@H]1C[C@H](F)SC[C@@H]1CS[C@@H]1NCCCS1 | 4.0 |